## Computed bonds broken and formed (isolated molecules, 298.15 K, bond dissociation enthalpies in kJ/mol, machine-learned potential, ±2 kJ/mol)

CSc1cc(C=O)on1 + C (methane) → CC (ethane) + O=Cc1cc(S)no1: ΔH 12.8 kJ/mol
  broken: C-S in CSc1cc(C=O)on1 308.1, C-H in C (methane) 438.0
  formed: C-C in CC (ethane) 376.5, S-H in O=Cc1cc(S)no1 356.8